**Heats of reaction, computed (gas phase, 298.15 K, ±0.03 eV)**

reaction: type | reaction enthalpy (eV) | Gibbs energy of reaction (eV)
CC(C)c1ccc(S(C)(=O)=O)cc1 + nitric acid, O[N+](=O)[O-] → CC(C)c1ccc(S(C)(=O)=O)cc1[N+](=O)[O-] + water, O: nitration of the aromatic ring with nitric acid | -1.104 | -1.031
CCc1cccc(C=CCC(C)=O)c1 + water, O → CCc1cccc(C(O)CCC(C)=O)c1: addition of water to the C=C bond | -0.433 | 0.101
OC(F)CCc1ccccc1 + chlorine, ClCl → OC(F)CCc1ccccc1Cl + hydrogen chloride, Cl: chlorination of the aromatic ring | -1.301 | -1.265